A relaxed molecule, calculated positions (bohr). Atoms in the order of the SMILES, hydrogens last

| atom | x (bohr) | y (bohr) | z (bohr) |
| --- | --- | --- | --- |
| C1 | -1.511 | -3.991 | 3.429 |
| C2 | -2.106 | -1.957 | 4.788 |
| C3 | -2.915 | 0.509 | 3.663 |
| C4 | -0.954 | 2.609 | 4.101 |
| C5 | 1.523 | 1.975 | 2.871 |
| S6 | 4.171 | 1.500 | 4.367 |
| O7 | 1.212 | 1.811 | 0.377 |
| C8 | 3.313 | 1.006 | -1.129 |
| C9 | 2.398 | 0.999 | -3.826 |
| C10 | 0.429 | -1.019 | -4.343 |
| C11 | -1.085 | -0.716 | -6.730 |
| O12 | 0.117 | -2.783 | -2.919 |
| H13 | -1.593 | -3.970 | 1.385 |
| H14 | -0.894 | -5.716 | 4.334 |
| H15 | -1.948 | -2.023 | 6.831 |
| H16 | -3.230 | 0.279 | 1.640 |
| H17 | -4.693 | 1.125 | 4.509 |
| H18 | -1.648 | 4.373 | 3.285 |
| H19 | -0.626 | 2.894 | 6.109 |
| H20 | 4.884 | 2.306 | -0.849 |
| H21 | 3.884 | -0.872 | -0.512 |
| H22 | 1.649 | 2.847 | -4.349 |
| H23 | 3.993 | 0.634 | -5.092 |
| H24 | 0.156 | -0.319 | -8.327 |
| H25 | -2.185 | -2.408 | -7.087 |
| H26 | -2.346 | 0.901 | -6.525 |

SMILES: C=CCCC(=S)OCCC(C)=O